Conformers of OCC[C@H]1CCCNC1, calculated (gas phase, atoms numbered as in the SMILES, hydrogens last, machine-learned potential, ±0.4 kJ/mol)

conformer: shape | energy above the lowest (kJ/mol)
1: H10-O1-C2-C3 -65°; O1-C2-C3-C4 62°; C2-C3-C4-C5 60°; C3 on C4 equatorial | 0.0
2: H10-O1-C2-C3 -180°; O1-C2-C3-C4 -58°; C2-C3-C4-C5 177°; C3 on C4 equatorial | 0.4
3: H10-O1-C2-C3 180°; O1-C2-C3-C4 176°; C2-C3-C4-C5 64°; C3 on C4 equatorial | 1.1
4: H10-O1-C2-C3 -62°; O1-C2-C3-C4 -56°; C2-C3-C4-C5 177°; C3 on C4 equatorial | 2.8
5: H10-O1-C2-C3 -59°; O1-C2-C3-C4 178°; C2-C3-C4-C5 64°; C3 on C4 equatorial | 3.8